Enthalpies of isomers, computed (gas phase, 298.15 K)

C8H9F2NO2S (±0.03 eV)

isomer: relative enthalpy (eV)
Cc1nc2c(o1)CS[C@H](C(F)F)[C@H]2O: 0.443
CC(=O)N[C@H](O)c1ccc(C(F)F)s1: 0.000

C14H23N5O2S2 (±0.014 eV)

CC(C)(C)c1cnnc(/N=C\[C@]2(N)CCCSC2)c1S(N)(=O)=O: 0.177
CC(C)(C)c1cnnc(/N=C/[C@]2(N)CCCSC2)c1S(N)(=O)=O: 0.000

C9H9N5O2S (±0.03 eV)

O=C(Nc1ccnnc1)OCCc1ncns1: 0.000
Cc1cc(S(=O)(=O)Nc2ccnnc2)ncn1: 1.052
CC(=O)Nc1cnccc1[C@H](O)c1nnsn1: 0.001
COC(=O)c1cc(CCc2nnns2)cnn1: 1.734
Cc1cc2nn(C)nc2c(S(N)(=O)=O)c1C#N: 0.671
N#Cc1c(S)c(NN)c(CCO)c2onnc12: 2.437
NS(=O)(=O)c1ccc(Nc2cnncn2)cc1: 0.610

C2H5BrN2O3 (±0.016 eV)

N[C@](O)(CBr)[N+](=O)[O-]: 0.000
N[C@](O)(Br)C[N+](=O)[O-]: 0.107